Deprotonation enthalpies (computed, gas phase, 298.15 K, from a machine-learned potential, ±1.9 kJ/mol)

**CC(=O)C1=CC1**

ion formed         atom  deprotonation enthalpy (kJ/mol)
[CH2-]C(=O)C1=CC1  C     1507.4

**CC(=O)C1=CC1C(F)F**

ion formed              atom  deprotonation enthalpy (kJ/mol)
[CH2-]C(=O)C1=CC1C(F)F  C     1471.0